**Interaction energies of CC[C@@H](C)Br and ClC(Cl)Cl, Br···H (computed, isolated molecules, molecules kept rigid in the shapes that they have in contact, zero with the same shapes far apart, ±0.4 kJ/mol)**

distance (Å): energy (kJ/mol)
- 2.32: -9.6
- 2.52: -17.6
- 2.72: -19.4
- 2.92: -18.4
- 3.12: -16.2
- 3.42: -12.7
- 3.72: -9.6
- 4.22: -5.9
- 4.72: -3.7
- 5.72: -1.6
- 6.72: -0.8
- 8.72: -0.2